# Calculated proton affinities of FC(F)(F)CCCCCS (isolated molecules, 298.15 K, ±0.5 kcal/mol)

ion formed: atom, proton affinity (kcal/mol)
FC(F)(F)CCCCC[SH2+]: S, 192.4